Tautomers, calculated (gas phase, 298.15 K, ±1.9 kJ/mol)

tautomer A	tautomer B	ΔH (A to B) (kJ/mol)	ΔG (A to B) (kJ/mol)	B at equilibrium (%)
C#CCCC(=O)C=CC=O	C#CC=CC(O)=CC=CO	43	46	<1
C#CCCC(=O)C=CC=O	C#CC=CC(=O)CCC=O	-10	-8	95
C#CCCC(=O)C=CC=O	C#CCC=C(O)C=CC=O	22	26	<1
C#CCCC(=O)C=CC=O	C#CC=CC(O)=CCC=O	21	26	<1
CC(=O)N1COCC2CNCCCC21	C=C(O)N1COCC2CNCCCC21	103	104	<1
O=C(CBr)c1cccc([N+](=O)[O-])c1	O=[N+]([O-])c1cccc(C(O)=CBr)c1	28	28	<1
N#CCNC(=O)C(N)Cl	N#CCN=C(O)C(N)Cl	52	54	<1
N#CCNC(=O)C(N)Cl	N#CCNC(O)=C(N)Cl	108	109	<1
N#CCNC(=O)C(N)Cl	N#CCNC(O)C(=N)Cl	82	86	<1